Tautomeric equilibria (computed, gas phase, 298.15 K, ±0.6 kcal/mol):

{"tautomer_a": "CC(=CC(C)(C)C)c1ccc(N)cc1", "tautomer_b": "C=C(CC(C)(C)C)c1ccc(N)cc1", "delta_h_a_to_b_kcal_per_mol": -2.2, "delta_g_a_to_b_kcal_per_mol": -1.6}
{"tautomer_a": "CC(=CC(C)(C)C)c1ccc(N)cc1", "tautomer_b": "CC(CC(C)(C)C)=C1C=CC(=N)C=C1", "delta_h_a_to_b_kcal_per_mol": 14.2, "delta_g_a_to_b_kcal_per_mol": 14.9}